## Tautomeric equilibria, calculated (gas phase, 298.15 K, from a machine-learned potential, ±3 kJ/mol)

{"tautomer_a": "1-acetoxynaphthalene (CC(=O)Oc1cccc2ccccc12)", "tautomer_b": "C=C(O)Oc1cccc2ccccc12", "delta_h_a_to_b_kj_per_mol": 100, "delta_g_a_to_b_kj_per_mol": 102, "b_at_equilibrium": "<1"}
{"tautomer_a": "1-carbamoylnaphthalene (NC(=O)c1cccc2ccccc12)", "tautomer_b": "N=C(O)c1cccc2ccccc12", "delta_h_a_to_b_kj_per_mol": 61, "delta_g_a_to_b_kj_per_mol": 62, "b_at_equilibrium": "<1"}
{"tautomer_a": "1-carboxymethylnaphthalene (O=C(O)Cc1cccc2ccccc12)", "tautomer_b": "OC(O)=Cc1cccc2ccccc12", "delta_h_a_to_b_kj_per_mol": 90, "delta_g_a_to_b_kj_per_mol": 89, "b_at_equilibrium": "<1"}
{"tautomer_a": "1-mercaptonaphthalene (Sc1cccc2ccccc12)", "tautomer_b": "S=C1CC=Cc2ccccc21", "delta_h_a_to_b_kj_per_mol": 71, "delta_g_a_to_b_kj_per_mol": 71, "b_at_equilibrium": "<1"}
{"tautomer_a": "C#CC(C=O)NC(=O)c1ccccc1", "tautomer_b": "C#CC(C=O)N=C(O)c1ccccc1", "delta_h_a_to_b_kj_per_mol": 52, "delta_g_a_to_b_kj_per_mol": 55, "b_at_equilibrium": "<1"}
{"tautomer_a": "C#CC(C=O)NC(=O)c1ccccc1", "tautomer_b": "C#CC(=CO)NC(=O)c1ccccc1", "delta_h_a_to_b_kj_per_mol": -9, "delta_g_a_to_b_kj_per_mol": -6, "b_at_equilibrium": 90}
{"tautomer_a": "C#CC(C=O)NC(=O)c1ccccc1", "tautomer_b": "C#CC(=CO)N=C(O)c1ccccc1", "delta_h_a_to_b_kj_per_mol": 29, "delta_g_a_to_b_kj_per_mol": 33, "b_at_equilibrium": "<1"}
{"tautomer_a": "C#CC(CC)NC(=O)c1ccccc1", "tautomer_b": "C#CC(CC)N=C(O)c1ccccc1", "delta_h_a_to_b_kj_per_mol": 52, "delta_g_a_to_b_kj_per_mol": 54, "b_at_equilibrium": "<1"}
{"tautomer_a": "C#CC(CN)NC(=O)c1ccccc1", "tautomer_b": "C#CC(CN)N=C(O)c1ccccc1", "delta_h_a_to_b_kj_per_mol": 43, "delta_g_a_to_b_kj_per_mol": 47, "b_at_equilibrium": "<1"}
{"tautomer_a": "C#CC(Cl)NC(=O)c1ccccc1", "tautomer_b": "C#CC(Cl)N=C(O)c1ccccc1", "delta_h_a_to_b_kj_per_mol": 51, "delta_g_a_to_b_kj_per_mol": 52, "b_at_equilibrium": "<1"}
{"tautomer_a": "C#CC(F)NC(=O)c1ccccc1", "tautomer_b": "C#CC(F)N=C(O)c1ccccc1", "delta_h_a_to_b_kj_per_mol": 51, "delta_g_a_to_b_kj_per_mol": 53, "b_at_equilibrium": "<1"}
{"tautomer_a": "C#CC(NC(=O)c1ccccc1)C(=O)OC", "tautomer_b": "C#CC(N=C(O)c1ccccc1)C(=O)OC", "delta_h_a_to_b_kj_per_mol": 50, "delta_g_a_to_b_kj_per_mol": 53, "b_at_equilibrium": "<1"}
{"tautomer_a": "C#CC(NC(=O)c1ccccc1)C(=O)OC", "tautomer_b": "C#CC(NC(=O)c1ccccc1)=C(O)OC", "delta_h_a_to_b_kj_per_mol": 60, "delta_g_a_to_b_kj_per_mol": 62, "b_at_equilibrium": "<1"}
{"tautomer_a": "C#CC(NC(=O)c1ccccc1)C(=O)OC", "tautomer_b": "C#CC(N=C(O)c1ccccc1)=C(O)OC", "delta_h_a_to_b_kj_per_mol": 97, "delta_g_a_to_b_kj_per_mol": 98, "b_at_equilibrium": "<1"}
{"tautomer_a": "C#CC(NC(=O)c1ccccc1)C(C)(C)C", "tautomer_b": "C#CC(N=C(O)c1ccccc1)C(C)(C)C", "delta_h_a_to_b_kj_per_mol": 50, "delta_g_a_to_b_kj_per_mol": 51, "b_at_equilibrium": "<1"}
{"tautomer_a": "C#CC(NC(=O)c1ccccc1)C(C)=O", "tautomer_b": "C#CC(NC(=O)c1ccccc1)C(=C)O", "delta_h_a_to_b_kj_per_mol": 41, "delta_g_a_to_b_kj_per_mol": 47, "b_at_equilibrium": "<1"}
{"tautomer_a": "C#CC(NC(=O)c1ccccc1)C(C)=O", "tautomer_b": "C#CC(N=C(O)c1ccccc1)C(=C)O", "delta_h_a_to_b_kj_per_mol": 100, "delta_g_a_to_b_kj_per_mol": 105, "b_at_equilibrium": "<1"}
{"tautomer_a": "C#CC(NC(=O)c1ccccc1)C(C)=O", "tautomer_b": "C#CC(N=C(O)c1ccccc1)C(C)=O", "delta_h_a_to_b_kj_per_mol": 49, "delta_g_a_to_b_kj_per_mol": 53, "b_at_equilibrium": "<1"}
{"tautomer_a": "C#CC(NC(=O)c1ccccc1)C(C)=O", "tautomer_b": "C#CC(NC(=O)c1ccccc1)=C(C)O", "delta_h_a_to_b_kj_per_mol": 2, "delta_g_a_to_b_kj_per_mol": 7, "b_at_equilibrium": 5}